Bonds broken and formed (calculated, isolated molecules, 298.15 K, bond dissociation enthalpies in kJ/mol, ±2 kJ/mol)

CC1CC(C#N)OC1=O + hydrogen peroxide, OO → water, O + N#CC1CC(CO)C(=O)O1
Broken: H-C in CC1CC(C#N)OC1=O 429, O-O in hydrogen peroxide, OO 210
Formed: H-O in water, O 496, C-O in N#CC1CC(CO)C(=O)O1 404
ΔH = 639 - 900 = -261 kJ/mol

CC1CC(C=O)OC1=O + methane, C → acetaldehyde, CC=O + CC1CCOC1=O
Broken: C-C in CC1CC(C=O)OC1=O 333, C-H in methane, C 438
Formed: C-C in acetaldehyde, CC=O 353, C-H in CC1CCOC1=O 407
ΔH = 771 - 760 = 11 kJ/mol